## Bond dissociation enthalpy by substituent (computed, isolated molecules, 298.15 K, ±1.7 kJ/mol)

substituent     molecule              product                       bond dissociation enthalpy (kJ/mol)
4-cyanophenyl   N#Cc1ccc(C(N)CCl)cc1  N#Cc1ccc([CH]N)cc1 + [CH2]Cl  288.7
dimethylamino   CN(C)C(N)CCl          CN(C)[CH]N + [CH2]Cl          339.8
isopropyl       CC(C)C(N)CCl          CC(C)[CH]N + [CH2]Cl          343.8
H               NCCCl                 [CH2]N + [CH2]Cl              344.2
carboxymethyl   NC(CCl)CC(=O)O        N[CH]CC(=O)O + [CH2]Cl        344.4
methoxymethyl   COCC(N)CCl            COC[CH]N + [CH2]Cl            345.0
allyl           C=CCC(N)CCl           C=CC[CH]N + [CH2]Cl           345.9
propargyl       C#CCC(N)CCl           C#CC[CH]N + [CH2]Cl           347.0
methyl          CC(N)CCl              C[CH]N + [CH2]Cl              347.1
amino           NC(N)CCl              N[CH]N + [CH2]Cl              347.7
2-hydroxyethyl  NC(CCl)CCO            N[CH]CCO + [CH2]Cl            353.3
hydroxy         NC(O)CCl              N[CH]O + [CH2]Cl              363.6